Geometry and vibrations, calculated (gas phase, Å, at the energy minimum)

N[C@H](CCc1nnsn1)c1csc(C(F)(F)F)c1, C9H9F3N4S2:

Frequencies (harmonic, cm-1): 12, 15, 35, 50, 63, 73, 113, 134, 197, 218, 230, 261, 298, 332, 343, 348, 383, 389, 429, 504, 521, 555, 563, 592, 621, 633, 664, 668, 703, 722, 761, 785, 823, 847, 872, 878, 890, 894, 931, 965, 1022, 1031, 1054, 1066, 1098, 1137, 1172, 1173, 1199, 1212, 1235, 1247, 1268, 1298, 1329, 1338, 1390, 1399, 1409, 1426, 1482, 1486, 1500, 1518, 1609, 1656, 2966, 3040, 3053, 3094, 3107, 3236, 3238, 3497, 3587
Zero-point energy: 117.1 kcal/mol
Entropy at 298.15 K (vibrations below 60 cm^-1 counted as 60): 551.7 J/(mol K)
Rotational constants (GHz): 0.476, 0.304, 0.233

27
N[C@H](CCc1nnsn1)c1csc(C(F)(F)F)c1
C -2.1711 2.8938 0.8425
N -1.4599 -1.8454 -1.6520
C -1.3723 0.6700 -0.1104
H -2.1552 0.0744 0.3317
S 0.0831 2.6715 -0.7896
H 1.9547 -2.6411 1.2290
F -1.5200 3.4670 1.8662
N 3.0417 1.3355 1.3910
C -0.1668 -1.3289 -1.2030
S 1.7567 1.4027 2.4228
H -1.3785 -2.8188 -1.9167
H 0.1516 -3.1884 -0.2077
F -2.6924 3.8922 0.1185
C 0.2510 -2.1278 0.0338
N 2.9985 0.2154 0.7397
H 0.6239 -1.4372 -1.9578
C -1.2744 2.0215 0.0361
H 1.4093 0.9996 -1.9571
H -0.4448 -1.9189 0.8471
C 1.6871 -1.8827 0.4914
F -3.1845 2.1959 1.3559
H -1.7782 -1.3364 -2.4666
N 1.1318 -0.0366 2.0429
C 0.5276 1.1156 -1.3473
C 1.9196 -0.5438 1.1129
H 2.3839 -1.9864 -0.3403
C -0.3223 0.1373 -0.9132

N[C@H](CN[C@H]1CCc2nnoc21)[C@H]1CNc2ccccc21, C15H19N5O:

Frequencies (harmonic, cm-1): 28, 51, 61, 76, 98, 115, 121, 156, 194, 221, 230, 246, 265, 275, 296, 311, 358, 378, 402, 435, 455, 484, 495, 502, 534, 567, 591, 620, 640, 667, 705, 718, 742, 747, 763, 776, 804, 814, 854, 870, 880, 886, 895, 919, 944, 957, 987, 988, 1004, 1005, 1028, 1038, 1041, 1067, 1092, 1116, 1126, 1134, 1152, 1159, 1170, 1179, 1198, 1204, 1228, 1236, 1246, 1261, 1273, 1280, 1287, 1308, 1320, 1332, 1344, 1346, 1355, 1360, 1368, 1410, 1411, 1426, 1440, 1451, 1486, 1502, 1508, 1510, 1517, 1520, 1532, 1632, 1639, 1658, 1661, 2982, 3017, 3033, 3048, 3059, 3069, 3078, 3080, 3084, 3109, 3132, 3175, 3179, 3191, 3207, 3486, 3502, 3571, 3601
Zero-point energy: 210.5 kcal/mol
Entropy at 298.15 K (vibrations below 60 cm^-1 counted as 60): 561.3 J/(mol K)
Rotational constants (GHz): 0.430, 0.322, 0.268

40
N[C@H](CN[C@H]1CCc2nnoc21)[C@H]1CNc2ccccc21
N -1.6508 -3.4769 -0.6152
H -0.3323 3.9086 -1.4701
H 3.4233 2.4835 0.8311
C -2.0321 -1.0895 -0.6750
C -0.9316 2.3902 -0.0836
H -0.6652 2.5169 -3.4758
H -2.8988 -1.4217 -1.2452
H 4.1440 0.3214 0.2754
C 2.2374 -0.6853 0.4828
H 2.8222 -1.5892 0.6521
H -0.6606 -2.1853 -1.8947
H -1.9120 0.8444 2.0011
C -0.6781 2.8896 -1.3623
C 0.2724 -2.0414 0.0216
H -1.0173 -4.2422 -0.8080
H 1.9275 2.3486 -0.0948
C -1.3184 0.7893 -2.3704
H 3.0948 0.4950 -1.1317
C 3.1159 0.4842 -0.0444
N 1.1729 -0.9985 -0.4592
H -3.5017 -0.6029 0.8504
N -1.6259 0.3401 1.1775
O 1.0414 -0.4636 2.7989
C 1.7301 -0.0546 1.7538
H -1.9063 -3.5628 0.3619
C 2.6002 1.8179 0.5800
C -0.8640 2.1049 -2.4972
C -0.9763 -2.1980 -0.8484
C -2.4323 -0.8242 0.7943
C -1.3849 1.0813 0.0251
C -1.5804 0.2857 -1.1094
H -1.4652 0.1741 -3.2487
H -2.2219 -1.6646 1.4560
N 1.2185 1.7529 2.8747
H 0.6476 -0.1509 -0.6444
H -0.0366 -1.8846 1.0641
H -0.7725 3.0011 0.7951
H 0.8235 -2.9858 -0.0094
C 1.8735 1.2866 1.7675
N 0.7198 0.8057 3.5244

N[C@H](CN[C@H]1CCc2nnoc21)[C@@H]1CNc2ccccc21, C15H19N5O:

Frequencies (harmonic, cm-1): 24, 38, 55, 75, 91, 104, 116, 165, 210, 214, 237, 253, 259, 279, 285, 322, 369, 380, 410, 421, 441, 500, 513, 526, 545, 586, 588, 608, 650, 659, 672, 733, 742, 754, 759, 770, 797, 863, 866, 874, 877, 899, 916, 949, 955, 966, 987, 990, 990, 1025, 1040, 1046, 1058, 1076, 1094, 1098, 1127, 1131, 1147, 1171, 1180, 1189, 1194, 1214, 1234, 1238, 1249, 1273, 1275, 1284, 1296, 1308, 1318, 1330, 1341, 1351, 1354, 1359, 1370, 1407, 1420, 1435, 1443, 1447, 1489, 1503, 1513, 1516, 1518, 1529, 1577, 1638, 1642, 1658, 1658, 2973, 2999, 3023, 3031, 3039, 3048, 3058, 3067, 3091, 3105, 3130, 3179, 3190, 3201, 3211, 3426, 3496, 3578, 3583
Zero-point energy: 210.8 kcal/mol
Entropy at 298.15 K (vibrations below 60 cm^-1 counted as 60): 561.3 J/(mol K)
Rotational constants (GHz): 0.464, 0.302, 0.246

40
N[C@H](CN[C@H]1CCc2nnoc21)[C@@H]1CNc2ccccc21
C 1.6868 0.4771 2.9234
N 3.1649 0.9469 -1.5114
C -1.8243 1.3564 0.1511
H -2.6515 -0.8853 -1.5071
N -3.0721 1.4484 1.9469
C -3.9517 0.4369 -0.3720
N -0.4739 0.2112 -1.6451
C 0.7691 0.9419 -1.4306
H -3.3715 0.3632 -2.5085
H -0.9484 -1.6627 2.6330
H 3.1980 0.8105 1.4177
C 2.1747 -1.0557 -0.5794
C 1.9994 0.0682 -1.6260
H 0.0433 -0.0266 4.2046
O -1.0899 1.9503 1.0681
H 3.2289 -1.3376 -0.6172
C 1.7633 -0.6646 0.8190
H 0.8097 1.7517 -2.1661
H 0.8311 1.4019 -0.4374
H -4.7296 1.1391 -0.6727
H -0.2451 -3.0482 0.3885
H -1.6355 1.9042 -1.9052
C 1.3117 -2.3147 -0.8180
C 0.6009 -1.3526 1.1640
H -4.4400 -0.4764 -0.0381
H 1.9217 -0.4118 -2.6104
H 2.0985 1.1961 3.6167
H -0.4876 -0.6274 -1.0684
H 0.9650 -2.3906 -1.8479
C -3.0386 1.0378 0.6400
N 0.1679 -2.1739 0.1024
H 1.8943 -3.2068 -0.5762
C -0.0367 -1.1392 2.3782
H 4.0099 0.4413 -1.7445
C 0.5266 -0.2166 3.2569
C -1.6427 0.9933 -1.2999
H 3.0931 1.7158 -2.1655
N -1.9861 1.9744 2.2712
C 2.3103 0.2599 1.6951
C -2.9440 0.1643 -1.5291

N[C@H](CNCC(=O)c1ccc(Cl)cc1)[N+](=O)[O-], C10H12ClN3O3:

Frequencies (harmonic, cm-1): 21, 26, 31, 48, 63, 89, 109, 153, 175, 230, 258, 281, 296, 313, 330, 342, 380, 412, 416, 468, 479, 534, 553, 570, 637, 682, 723, 729, 735, 790, 829, 835, 853, 858, 895, 941, 964, 983, 999, 1002, 1028, 1034, 1117, 1120, 1123, 1184, 1191, 1199, 1219, 1256, 1295, 1306, 1315, 1329, 1345, 1370, 1386, 1406, 1431, 1441, 1468, 1516, 1522, 1529, 1613, 1616, 1640, 1679, 1743, 2979, 3031, 3079, 3099, 3134, 3201, 3205, 3218, 3219, 3520, 3532, 3624
Zero-point energy: 140.5 kcal/mol
Entropy at 298.15 K (vibrations below 60 cm^-1 counted as 60): 548.1 J/(mol K)
Rotational constants (GHz): 1.288, 0.124, 0.123

29
N[C@H](CNCC(=O)c1ccc(Cl)cc1)[N+](=O)[O-]
H 2.2758 -0.1940 1.9461
C 2.7500 -3.5271 1.9013
N -0.0419 1.8573 -0.6136
H -1.9561 3.6607 -1.0912
H 1.8371 1.2443 0.0432
C 1.3160 -2.8769 0.0991
H -1.6142 2.0489 0.7379
H 1.9146 -4.9069 0.4895
N -3.7004 2.5782 -0.7133
O -3.9222 3.1649 0.3337
C 0.6786 -0.5096 -0.2838
N -2.1025 2.2143 -2.5667
H 3.4630 -1.9654 3.1822
H -1.8298 0.6983 -0.3953
C 1.9823 -3.8732 0.7935
O -4.5203 1.9557 -1.3656
C 0.7882 0.9524 0.1439
O 0.0288 -0.8117 -1.2648
H 0.0687 1.6673 -1.6028
C -2.2438 2.6213 -1.2225
C 2.1856 -1.2188 1.6161
H 0.7140 -3.1141 -0.7661
H 0.5443 1.0408 1.2048
H -2.5945 2.8172 -3.2085
C -1.4513 1.7243 -0.2889
C 1.4101 -1.5430 0.5024
C 2.8601 -2.2083 2.3204
Cl 3.5856 -4.7632 2.7706
H -2.4260 1.2660 -2.7016

N[C@H](CO)[C@]1(N(O)CS(N)(=O)=O)C[C@]1(OC(F)(F)F)C(F)(F)F, C8H13F6N3O5S:

Frequencies (harmonic, cm-1): 27, 42, 51, 61, 70, 76, 78, 94, 108, 132, 136, 162, 185, 198, 208, 229, 236, 251, 270, 282, 288, 294, 315, 332, 344, 375, 387, 416, 431, 445, 446, 469, 481, 496, 502, 520, 551, 562, 572, 601, 625, 644, 668, 680, 728, 762, 792, 829, 868, 881, 904, 915, 940, 972, 978, 1004, 1017, 1067, 1095, 1097, 1100, 1111, 1120, 1148, 1163, 1178, 1203, 1212, 1214, 1225, 1237, 1246, 1265, 1286, 1296, 1316, 1330, 1337, 1368, 1399, 1404, 1435, 1441, 1454, 1461, 1483, 1532, 1586, 1666, 3050, 3084, 3091, 3108, 3149, 3177, 3251, 3488, 3529, 3578, 3645, 3728, 3865
Zero-point energy: 158.9 kcal/mol
Entropy at 298.15 K (vibrations below 60 cm^-1 counted as 60): 671.7 J/(mol K)
Rotational constants (GHz): 0.335, 0.207, 0.162

36
N[C@H](CO)[C@]1(N(O)CS(N)(=O)=O)C[C@]1(OC(F)(F)F)C(F)(F)F
H -0.4103 0.0050 -2.4889
H -0.2100 -0.4368 2.6705
F 2.2379 -1.6791 -1.8355
H -0.6634 1.7468 1.9455
C -0.0706 2.7482 0.1922
O -0.6489 0.5328 -1.7143
O 1.9403 -1.1269 0.2506
C 2.1693 0.6590 1.8389
C -1.8301 -1.1651 -0.6412
H -2.6452 2.3212 1.0460
O -1.0536 -2.0150 -2.9512
O -0.6099 3.9177 0.7987
H -2.0609 -1.5494 0.3463
H -0.1280 -1.8191 1.4601
N -0.5823 -0.4304 -0.6645
F 3.8537 -0.7524 -0.7783
H 1.0085 2.6950 0.3482
H -2.3538 1.6449 -0.3949
C 2.5334 -0.7632 -0.9128
F 2.9835 1.4023 1.0866
F 2.1533 0.4209 -1.3606
F 1.5094 1.4793 2.6581
C -0.7739 1.5824 0.8747
H 0.4965 -3.1952 -1.2761
C 0.0275 -0.7712 1.6722
C 1.2299 -0.1853 1.0095
F 2.9384 -0.1272 2.5925
C -0.1807 0.2125 0.5556
S -1.5931 -2.5535 -1.7361
O -2.7712 -3.3572 -1.7439
H -0.2563 4.6859 0.3491
H -2.6721 -0.5923 -1.0277
H -0.6561 -4.3876 -0.9501
N -2.2068 1.5253 0.6016
N -0.4350 -3.4022 -0.9421
H -0.2697 2.7297 -0.8790

N[C@H](CO)[C@@H]1C[C@H](F)[C@H]2C[C@H]21, C8H14FNO:

Frequencies (harmonic, cm-1): 64, 108, 126, 150, 211, 253, 272, 298, 328, 348, 402, 450, 499, 567, 607, 716, 748, 789, 835, 838, 873, 883, 925, 931, 992, 1000, 1016, 1026, 1049, 1060, 1088, 1098, 1108, 1119, 1125, 1165, 1192, 1202, 1228, 1250, 1288, 1316, 1321, 1351, 1352, 1360, 1383, 1397, 1407, 1435, 1455, 1482, 1503, 1518, 1669, 2988, 3025, 3039, 3072, 3088, 3090, 3121, 3138, 3175, 3202, 3232, 3511, 3591, 3737
Zero-point energy: 137.5 kcal/mol
Entropy at 298.15 K (vibrations below 60 cm^-1 counted as 60): 419.2 J/(mol K)
Rotational constants (GHz): 1.960, 0.739, 0.653

25
N[C@H](CO)[C@@H]1C[C@H](F)[C@H]2C[C@H]21
C 0.3293 1.3980 -0.2413
C 1.6557 1.9889 0.2159
C -1.5356 -0.2175 0.2872
C -2.0756 -1.3799 1.0672
H -2.0249 -1.9688 -1.0913
H 0.1766 -3.0564 0.0970
C -0.1565 0.2746 0.6848
H 0.9553 0.1824 -1.7720
H 0.7812 -1.4159 1.6939
C 0.7092 -1.0094 0.6862
N 0.4690 1.0635 -1.6578
H 1.7286 -0.8472 0.3401
O 2.0268 3.0708 -0.6083
H -0.1837 0.6931 1.6953
C -1.4237 -1.6179 -0.2665
H -2.2396 0.4880 -0.1319
H -0.4364 0.9394 -2.0892
C 0.0167 -2.0262 -0.2187
H 1.7833 2.7889 -1.4992
H -0.4067 2.2049 -0.1845
H -1.5555 -1.6848 1.9651
H 1.5725 2.3636 1.2359
F 0.5485 -1.9464 -1.5163
H 2.4325 1.2143 0.2040
H -3.1471 -1.5001 1.1045